Bond strengths, computed (isolated molecules, 298.15 K, some bonds left out, ±1.8 kJ/mol)

C#Cc1coc(SC)n1:

bond: radicals formed; bond dissociation enthalpy (kJ/mol)
- C-C: [C]#C + CSc1n[c]co1; 606
- C-H: [C]#Cc1coc(SC)n1 + [H] (hydrogen atom); 542
- C-H: C#Cc1[c]oc(SC)n1 + [H] (hydrogen atom); 512
- C-H: C#Cc1coc(S[CH2])n1 + [H] (hydrogen atom); 403
- C-S: C#Cc1co[c]n1 + C[S]; 395
- C-S: C#Cc1coc([S])n1 + [CH3] (methyl radical); 290

COCCCCBr:

- C-H: COC[CH]CCBr + [H] (hydrogen atom); 419
- C-H: COCCC[CH]Br + [H] (hydrogen atom); 413
- C-H: [CH2]OCCCCBr + [H] (hydrogen atom); 403
- C-H: COCC[CH]CBr + [H] (hydrogen atom); 403
- C-H: CO[CH]CCCBr + [H] (hydrogen atom); 397
- C-C: [CH2]CCOC + [CH2]Br; 379
- C-C: [CH2]COC + [CH2]CBr; 371
- C-C: [CH2]OC + [CH2]CCBr; 365
- C-O: C[O] (methoxy radical) + [CH2]CCCBr; 361
- C-O: [CH3] (methyl radical) + [O]CCCCBr; 353
- C-Br: [CH2]CCCOC + [Br] (bromine atom); 301

[SiH3]CO[SiH3]:

- O-Si: [O]C[SiH3] + [SiH3]; 437
- Si-H: [SiH2]CO[SiH3] + [H] (hydrogen atom); 388
- Si-H: [SiH2]OC[SiH3] + [H] (hydrogen atom); 388
- C-H: [SiH3][CH]O[SiH3] + [H] (hydrogen atom); 381
- C-O: [CH2][SiH3] + [O][SiH3]; 372
- C-Si: [SiH3] + [CH2]O[SiH3]; 331

CC(=O)CSCN:

- N-H: CC(=O)CSC[NH] + [H] (hydrogen atom); 427
- C-H: [CH2]C(=O)CSCN + [H] (hydrogen atom); 403
- C-H: CC(=O)CS[CH]N + [H] (hydrogen atom); 378
- C-C: [CH3] (methyl radical) + NCSC[C]=O; 359
- C-H: CC(=O)[CH]SCN + [H] (hydrogen atom); 358
- C-N: [CH2]SCC(C)=O + [NH2] (amino radical); 339
- C-C: C[C]=O (acetyl radical) + [CH2]SCN; 321
- C-S: CC(=O)C[S] + [CH2]N; 294
- C-S: [CH2]C(C)=O + NC[S]; 289

Cc1cnn[nH]1:

- C-H: Cc1[c]nn[nH]1 + [H] (hydrogen atom); 501
- C-C: [CH3] (methyl radical) + [c]1cnn[nH]1; 473
- C-H: [CH2]c1cnn[nH]1 + [H] (hydrogen atom); 379

COc1cc(F)no1:

- C-F: COc1c[c]no1 + [F] (fluorine atom); 533
- C-H: COc1[c]c(F)no1 + [H] (hydrogen atom); 516
- C-O: C[O] (methoxy radical) + Fc1c[c]on1; 461
- C-H: [CH2]Oc1cc(F)no1 + [H] (hydrogen atom); 419
- C-O: [CH3] (methyl radical) + [O]c1cc(F)no1; 238

BrC=CC1CC1:

- C-C: [CH]=CBr + [CH]1CC1; 464
- C-H: BrC=CC1[CH]C1 + [H] (hydrogen atom); 458
- C-H: Br[C]=CC1CC1 + [H] (hydrogen atom); 458
- C-H: BrC=[C]C1CC1 + [H] (hydrogen atom); 442
- C-H: BrC=C[C]1CC1 + [H] (hydrogen atom); 399
- C-Br: [Br] (bromine atom) + [CH]=CC1CC1; 341

C=COCC(=C)C#N:

- C-C: C=[C]COC=C + [C]#N; 545
- C-H: [CH]=C(C#N)COC=C + [H] (hydrogen atom); 478
- C-H: [CH]=COCC(=C)C#N + [H] (hydrogen atom); 475
- C-H: C=[C]OCC(=C)C#N + [H] (hydrogen atom); 463
- C-O: [CH]=C (vinyl radical) + C=C(C#N)C[O]; 422
- C-C: [CH2]OC=C + C=[C]C#N; 396
- C-H: C=CO[CH]C(=C)C#N + [H] (hydrogen atom); 349
- C-O: C=C[O] + [CH2]C(=C)C#N; 216